Enthalpies of homolysis of CS(=O)(=O)c1cccc(CN)c1C#N (computed, gas phase, 298.15 K, ±0.03 eV)

{"bond": "C-S", "radicals_formed": "[CH3] + N#Cc1c(CN)cccc1[S](=O)=O", "enthalpy_of_homolysis_ev": 3.185}
{"bond": "C-S", "radicals_formed": "C[S](=O)=O + N#Cc1[c]cccc1CN", "enthalpy_of_homolysis_ev": 3.490}
{"bond": "C-C", "radicals_formed": "CS(=O)(=O)c1ccc[c]c1C#N + [CH2]N", "enthalpy_of_homolysis_ev": 4.280}
{"bond": "C-N", "radicals_formed": "[CH2]c1cccc(S(C)(=O)=O)c1C#N + [NH2]", "enthalpy_of_homolysis_ev": 3.194}
{"bond": "C-C", "radicals_formed": "CS(=O)(=O)c1[c]c(CN)ccc1 + [C]#N", "enthalpy_of_homolysis_ev": 5.715}
{"bond": "C-H", "radicals_formed": "[CH2]S(=O)(=O)c1cccc(CN)c1C#N + [H]", "enthalpy_of_homolysis_ev": 4.529}
{"bond": "C-H", "radicals_formed": "CS(=O)(=O)c1[c]ccc(CN)c1C#N + [H]", "enthalpy_of_homolysis_ev": 5.022}
{"bond": "C-H", "radicals_formed": "CS(=O)(=O)c1c[c]cc(CN)c1C#N + [H]", "enthalpy_of_homolysis_ev": 4.902}
{"bond": "C-H", "radicals_formed": "CS(=O)(=O)c1cc[c]c(CN)c1C#N + [H]", "enthalpy_of_homolysis_ev": 4.927}
{"bond": "C-H", "radicals_formed": "CS(=O)(=O)c1cccc([CH]N)c1C#N + [H]", "enthalpy_of_homolysis_ev": 3.397}
{"bond": "N-H", "radicals_formed": "CS(=O)(=O)c1cccc(C[NH])c1C#N + [H]", "enthalpy_of_homolysis_ev": 4.326}